## Isomers, computed (gas phase, 298.15 K)

### C9H16O2Si (±0.01 eV)

isomer	ΔH relative to the lowest isomer listed (eV)
C=CCOC(=O)/C=C\[Si](C)(C)C	0.026
C=CCOC(=O)/C=C/[Si](C)(C)C	0.000

### C7H7F3O2 (±0.01 eV)

isomer	ΔH relative to the lowest isomer listed (eV)
C#CCC/C(O)=C/OC(F)(F)F	0.000
C#CCC/C(O)=C\OC(F)(F)F	0.117

### C16H22N6O (±0.014 eV)

isomer	ΔH relative to the lowest isomer listed (eV)
C=C[C@@H]1CC[C@H](/N=N/c2cnc3nn[nH]c3c2)CC[C@H]1CCO	0.000
C=C[C@@H]1CC[C@@H](/N=N/c2cnc3nn[nH]c3c2)CC[C@H]1CCO	0.035
C=C[C@@H]1CC[C@H](/N=N/c2cnc3nn[nH]c3c2)CC[C@@H]1CCO	0.020

### C6H11NO4S (±0.02 eV)

isomer	ΔH relative to the lowest isomer listed (eV)
C=CC[C@@H](NS(C)(=O)=O)C(=O)O	0.269
CS(=O)(=O)[C@@H]1C[C@H](C(N)=O)CO1	0.000
C=C(C)N[C@@H](C(=O)O)S(C)(=O)=O	0.477